A relaxed molecule: calculated positions (Å); atoms in the order of the SMILES, hydrogens last

# S=C(CC1CC1)OCBr

18
S=C(CC1CC1)OCBr
S -1.605 0.593 -1.904
C -0.488 0.938 -0.780
C 0.876 0.324 -0.688
C 0.906 -0.717 0.409
C 1.825 -1.893 0.265
C 0.339 -2.075 0.120
O -0.656 1.788 0.259
C -1.908 2.381 0.451
Br -3.095 1.212 1.448
H 1.113 -0.137 -1.644
H 1.604 1.111 -0.481
H 0.757 -0.330 1.408
H 2.301 -2.275 1.155
H 2.426 -1.947 -0.631
H -0.192 -2.582 0.911
H -0.054 -2.241 -0.872
H -2.400 2.590 -0.492
H -1.749 3.258 1.065

Bonds of each atom but hydrogen, with their lengths:
S1: C2 1.622
C2: S1 1.622, C3 1.499, O7 1.353
C3: C2 1.499, C4 1.513, H10 1.087, H11 1.092
C4: C3 1.513, C5 1.499, C6 1.500, H12 1.082
C5: C4 1.499, C6 1.504, H13 1.079, H14 1.080
C6: C4 1.500, C5 1.504, H15 1.079, H16 1.080
O7: C2 1.353, C8 1.399
C8: O7 1.399, Br9 1.942, H17 1.084, H18 1.082
Br9: C8 1.942

Double bond: S1=C2

Angles: S1–C2–C3 126°, S1–C2–O7 125°, C3–C2–O7 109°, C2–C3–C4 110°, C3–C4–C5 119°, C3–C4–C6 118°, C5–C4–C6 60°, C4–C5–C6 60°, C4–C6–C5 60°, C2–O7–C8 119°, O7–C8–Br9 111°